**Calculated vibrations (gas phase, harmonic)**

OCC(=S)B(O)O, C2H5BO3S:

Harmonic vibrations (cm^-1): 60, 93, 191, 230, 281, 380, 425, 467, 472, 579, 637, 676, 703, 936, 1018, 1053, 1070, 1117, 1198, 1245, 1356, 1400, 1436, 1466, 1490, 2988, 3124, 3745, 3810, 3848
Zero-point energy: 224.3 kJ/mol
Entropy at 298.15 K (vibrations below 60 cm^-1 counted as 60): 367.6 J/(mol K)
Rotational constants (GHz): 2.343, 2.092, 1.153

OCC(=S)C1CC1, C5H8OS:

Harmonic vibrations (cm^-1): 61, 63, 194, 235, 275, 326, 398, 490, 610, 703, 799, 826, 880, 917, 962, 1038, 1063, 1074, 1093, 1131, 1148, 1194, 1216, 1226, 1305, 1389, 1403, 1414, 1458, 1493, 1497, 3046, 3106, 3145, 3146, 3198, 3240, 3252, 3836
Zero-point energy: 322.1 kJ/mol
Entropy at 298.15 K (vibrations below 60 cm^-1 counted as 60): 368.3 J/(mol K)
Rotational constants (GHz): 2.651, 1.866, 1.242

OCC(=S)CCl, C3H5ClOS:

Harmonic vibrations (cm^-1): 64, 117, 188, 270, 326, 400, 434, 510, 711, 766, 914, 958, 1083, 1135, 1192, 1239, 1258, 1307, 1391, 1408, 1469, 1478, 3029, 3097, 3130, 3185, 3826
Zero-point energy: 208.7 kJ/mol
Entropy at 298.15 K (vibrations below 60 cm^-1 counted as 60): 355.4 J/(mol K)
Rotational constants (GHz): 3.034, 1.633, 1.162